Electron affinities of radicals (computed, isolated molecules, 298.15 K, ±0.5 kcal/mol)

radical: anion | electron affinity (kcal/mol)
[O]B(O)c1ncncn1: [O-]B(O)c1ncncn1 | 81.5
[O]B(O)c1ncnc(Br)c1Br: [O-]B(O)c1ncnc(Br)c1Br | 84.5